**Computed bond dissociation enthalpy by substituent (gas phase, 298.15 K, from a machine-learned potential, ±0.02 eV)**

| substituent | molecule | product | bond dissociation enthalpy (eV) |
| --- | --- | --- | --- |
| 2-hydroxyethyl | O=C(O)C(CF)NCCO | O=[C]O + OCCN[CH]CF | 3.568 |
| cyanomethyl | N#CCNC(CF)C(=O)O | N#CCN[CH]CF + O=[C]O | 3.610 |
| H | NC(CF)C(=O)O | N[CH]CF + O=[C]O | 3.612 |
| nitro | O=C(O)C(CF)N[N+](=O)[O-] | O=[C]O + O=[N+]([O-])N[CH]CF | 3.679 |
| phenyl | O=C(O)C(CF)Nc1ccccc1 | O=[C]O + FC[CH]Nc1ccccc1 | 3.484 |